# Calculated electron affinities of radicals (gas phase, 298.15 K, ±1.7 kJ/mol)

radical,anion,electron affinity (kJ/mol)
C#CC=N[O],C#CC=N[O-],195.3
[C]#CC=NO,[C-]#CC=NO,337.7